**Conformers (computed, gas phase, atoms numbered as in the SMILES, hydrogens last, ±0.1 kcal/mol)**

C[C@@H](O)[C@@H](O)[S@@](C)=O

conformer,shape,energy above the lowest (kcal/mol)
1,C1-C2-O3-H13 67°; C1-C2-C4-O5 -174°; C2-C4-O5-H15 32°; C2-C4-S6-C7 -164°; hydrogen bond O3-H···O8 1.94 Å; hydrogen bond O5-H···O3 2.07 Å,0.00
2,C1-C2-O3-H13 70°; C1-C2-C4-O5 -62°; C2-C4-O5-H15 95°; C2-C4-S6-C7 158°; hydrogen bond O5-H···O8 1.91 Å,1.96
3,C1-C2-O3-H13 177°; C1-C2-C4-O5 176°; C2-C4-O5-H15 107°; C2-C4-S6-C7 149°; hydrogen bond O5-H···O8 1.78 Å,2.04
4,C1-C2-O3-H13 -63°; C1-C2-C4-O5 57°; C2-C4-O5-H15 89°; C2-C4-S6-C7 163°; hydrogen bond O5-H···O8 1.90 Å,2.15

C[C@@H](O)[C@@H](O)[S@](C)=O

conformer,shape,energy above the lowest (kcal/mol)
1,C1-C2-O3-H13 174°; C1-C2-C4-O5 -172°; C2-C4-O5-H15 166°; C2-C4-S6-C7 -57°; hydrogen bond O5-H···O8 2.02 Å,0.00
2,C1-C2-O3-H13 -45°; C1-C2-C4-O5 69°; C2-C4-O5-H15 157°; C2-C4-S6-C7 -48°; hydrogen bond O5-H···O8 1.92 Å,0.22
3,C1-C2-O3-H13 175°; C1-C2-C4-O5 52°; C2-C4-O5-H15 50°; C2-C4-S6-C7 160°; hydrogen bond O3-H···O8 1.90 Å,1.17
4,C1-C2-O3-H13 62°; C1-C2-C4-O5 180°; C2-C4-O5-H15 35°; C2-C4-S6-C7 92°; hydrogen bond O3-H···O8 1.95 Å; hydrogen bond O5-H···O3 2.13 Å,1.57
5,C1-C2-O3-H13 46°; C1-C2-C4-O5 -176°; C2-C4-O5-H15 33°; C2-C4-S6-C7 -177°; hydrogen bond O5-H···O3 2.09 Å,1.99

C[C@@H](O)[C@H](O)[S@@](C)=O

conformer,shape,energy above the lowest (kcal/mol)
1,C1-C2-O3-H13 -173°; C1-C2-C4-O5 -72°; C2-C4-O5-H15 -32°; C2-C4-S6-C7 -78°; hydrogen bond O3-H···O8 1.92 Å; hydrogen bond O5-H···O3 2.08 Å,0.00
2,C1-C2-O3-H13 174°; C1-C2-C4-O5 -180°; C2-C4-O5-H15 -164°; C2-C4-S6-C7 52°; hydrogen bond O5-H···O8 2.03 Å,0.97
3,C1-C2-O3-H13 76°; C1-C2-C4-O5 -77°; C2-C4-O5-H15 -162°; C2-C4-S6-C7 54°; hydrogen bond O3-H···O5 2.21 Å; hydrogen bond O5-H···O8 2.00 Å,1.33
4,C1-C2-O3-H13 -158°; C1-C2-C4-O5 -70°; C2-C4-O5-H15 -34°; C2-C4-S6-C7 -170°; hydrogen bond O5-H···O3 2.14 Å,1.51
5,C1-C2-O3-H13 -59°; C1-C2-C4-O5 -72°; C2-C4-O5-H15 -37°; C2-C4-S6-C7 -169°; hydrogen bond O5-H···O3 2.09 Å,2.44